Conformers, computed (gas phase, atoms numbered as in the SMILES, hydrogens last, from a machine-learned potential, ±0.4 kJ/mol)

C=C(C)/C=N/OC(=O)CCO

| conformer | shape | ΔE (kJ/mol) |
| --- | --- | --- |
| 1 | C1-C2-C4-N5 180°; C4-N5-O6-C7 -179°; N5-O6-C7-O8 2°; O6-C7-C9-C10 -173°; C7-C9-C10-O11 -64°; hydrogen bond O11-H···O8 2.16 Å | 0.0 |
| 2 | C1-C2-C4-N5 179°; C4-N5-O6-C7 178°; N5-O6-C7-O8 0°; O6-C7-C9-C10 179°; C7-C9-C10-O11 -180° | 11.3 |
| 3 | C1-C2-C4-N5 179°; C4-N5-O6-C7 171°; N5-O6-C7-O8 171°; O6-C7-C9-C10 85°; C7-C9-C10-O11 -87°; hydrogen bond O11-H···N5 1.94 Å | 13.0 |
| 4 | C1-C2-C4-N5 180°; C4-N5-O6-C7 179°; N5-O6-C7-O8 180°; O6-C7-C9-C10 -180°; C7-C9-C10-O11 177° | 13.6 |

O=C(Oc1ncccc1CC(F)F)c1ccccc1

| conformer | shape | ΔE (kJ/mol) |
| --- | --- | --- |
| 1 | O1-C2-O3-C4 7°; C2-O3-C4-N5 105°; C8-C9-C10-C11 -73°; C9-C10-C11-F12 -177°; O1-C2-C14-C15 5° | 0.0 |
| 2 | O1-C2-O3-C4 5°; C2-O3-C4-N5 97°; C8-C9-C10-C11 104°; C9-C10-C11-F12 -65°; O1-C2-C14-C15 4° | 3.1 |
| 3 | O1-C2-O3-C4 4°; C2-O3-C4-N5 90°; C8-C9-C10-C11 86°; C9-C10-C11-F12 -60°; O1-C2-C14-C15 176° | 7.9 |
| 4 | O1-C2-O3-C4 4°; C2-O3-C4-N5 103°; C8-C9-C10-C11 16°; C9-C10-C11-F12 54°; O1-C2-C14-C15 -178° | 10.8 |

C[C@@](c1cccc(Cl)c1)(c1cccc(NN)c1CO)S(N)(=O)=O

| conformer | shape | ΔE (kJ/mol) |
| --- | --- | --- |
| 1 | C1-C2-C3-C4 -90°; C1-C2-C10-C11 11°; C13-C14-N15-N16 12°; C14-N15-N16-H35 96°; C14-C17-C18-O19 62°; hydrogen bond N15-H···O19 1.99 Å; hydrogen bond O19-H···O22 2.02 Å | 0.0 |
| 2 | C1-C2-C3-C4 86°; C1-C2-C10-C11 10°; C13-C14-N15-N16 12°; C14-N15-N16-H35 95°; C14-C17-C18-O19 63°; hydrogen bond N15-H···O19 1.99 Å; hydrogen bond O19-H···O22 2.02 Å | 1.0 |
| 3 | C1-C2-C3-C4 81°; C1-C2-C10-C11 15°; C13-C14-N15-N16 -12°; C14-N15-N16-H35 -95°; C14-C17-C18-O19 -63°; hydrogen bond N15-H···O19 2.02 Å | 9.2 |
| 4 | C1-C2-C3-C4 165°; C1-C2-C10-C11 106°; C13-C14-N15-N16 11°; C14-N15-N16-H35 -148°; C14-C17-C18-O19 65°; hydrogen bond N15-H···O19 2.07 Å | 21.4 |
| 5 | C1-C2-C3-C4 -23°; C1-C2-C10-C11 118°; C13-C14-N15-N16 -14°; C14-N15-N16-H35 79°; C14-C17-C18-O19 -70°; hydrogen bond N15-H···O19 2.11 Å | 27.1 |

CP(C)[C@@H](c1ncno1)c1[nH]c([Si](C)(C)C)cc1C(N)=O

| conformer | shape | ΔE (kJ/mol) |
| --- | --- | --- |
| 1 | C1-P2-C4-C5 178°; P2-C4-C5-N6 84°; P2-C4-C10-N11 -86°; N11-C12-Si13-C14 60°; C17-C18-C19-N20 7°; hydrogen bond N11-H···N6 2.15 Å | 0.0 |
| 2 | C1-P2-C4-C5 175°; P2-C4-C5-N6 80°; P2-C4-C10-N11 -75°; N11-C12-Si13-C14 -128°; C17-C18-C19-N20 -6°; hydrogen bond N11-H···N6 2.23 Å | 2.4 |
| 3 | C1-P2-C4-C5 43°; P2-C4-C5-N6 84°; P2-C4-C10-N11 -94°; N11-C12-Si13-C14 -39°; C17-C18-C19-N20 11°; hydrogen bond N11-H···N6 2.13 Å | 3.2 |
| 4 | C1-P2-C4-C5 77°; P2-C4-C5-N6 -95°; P2-C4-C10-N11 -69°; N11-C12-Si13-C14 53°; C17-C18-C19-N20 -13° | 9.0 |
| 5 | C1-P2-C4-C5 35°; P2-C4-C5-N6 -101°; P2-C4-C10-N11 -95°; N11-C12-Si13-C14 -39°; C17-C18-C19-N20 158° | 20.1 |

C[C@@H](c1ccnc2cccnc12)[C@@H]1CCCCN1

| conformer | shape | ΔE (kJ/mol) |
| --- | --- | --- |
| 1 | C1-C2-C3-C4 27°; C1-C2-C13-C14 60°; C2 on C13 equatorial | 0.0 |
| 2 | C1-C2-C3-C4 40°; C1-C2-C13-C14 -59°; C2 on C13 equatorial | 1.2 |
| 3 | C1-C2-C3-C4 58°; C1-C2-C13-C14 175°; C2 on C13 equatorial | 3.7 |
| 4 | C1-C2-C3-C4 -112°; C1-C2-C13-C14 -170°; C2 on C13 equatorial | 6.6 |
| 5 | C1-C2-C3-C4 27°; C1-C2-C13-C14 74°; C2 on C13 equatorial | 6.9 |

C#CCCN(C)/C=C\CC#N

| conformer | shape | ΔE (kJ/mol) |
| --- | --- | --- |
| 1 | C2-C3-C4-N5 -60°; C3-C4-N5-C6 -74°; C4-N5-C7-C8 -65°; C7-C8-C9-C10 104° | 0.0 |
| 2 | C2-C3-C4-N5 179°; C3-C4-N5-C6 74°; C4-N5-C7-C8 156°; C7-C8-C9-C10 87° | 0.5 |
| 3 | C2-C3-C4-N5 -66°; C3-C4-N5-C6 88°; C4-N5-C7-C8 158°; C7-C8-C9-C10 93° | 1.6 |
| 4 | C2-C3-C4-N5 -66°; C3-C4-N5-C6 88°; C4-N5-C7-C8 -50°; C7-C8-C9-C10 93° | 1.9 |
| 5 | C2-C3-C4-N5 -69°; C3-C4-N5-C6 84°; C4-N5-C7-C8 156°; C7-C8-C9-C10 -139° | 5.0 |